Calculated positions (Å) and forces (eV/Å, ±0.009), distorted molecules. Atoms in the order of the SMILES, hydrogens last

## C#C[C@@H]1CC[C@H](NC(C)=O)C1

Energy above the relaxed shape: 1.32 eV

Positions:
C1 3.16 -0.04 0.12
C2 2.18 -0.71 0.54
C3 0.99 -1.49 1.01
C4 0.17 -1.99 -0.26
C5 -1.19 -1.39 -0.13
C6 -1.00 -0.18 0.70
N7 -0.42 0.99 -0.01
C8 -1.22 1.67 -0.91
C9 -0.50 2.73 -1.60
O10 -2.43 1.51 -0.94
C11 0.03 -0.58 1.79
H12 3.95 0.50 -0.16
H13 1.34 -2.37 1.58
H14 0.19 -3.15 -0.32
H15 0.62 -1.59 -1.25
H16 -1.72 -1.22 -0.93
H17 -1.88 -2.08 0.46
H18 -1.97 0.24 1.25
H19 0.55 1.02 -0.10
H20 -0.79 3.76 -1.24
H21 -0.84 2.69 -2.67
H22 0.58 2.65 -1.59
H23 -0.41 -1.20 2.51
H24 0.60 0.19 2.25

Forces:
C1 -5.38 -3.57 2.25
C2 2.64 1.44 -0.97
C3 0.94 -0.21 -1.64
C4 1.62 -1.33 -1.58
C5 0.36 -2.27 5.06
C6 -0.96 3.42 2.75
N7 -3.33 -1.27 -0.15
C8 -0.43 -0.48 2.27
C9 -0.38 1.96 -2.38
O10 0.75 -0.14 -0.40
C11 0.31 -0.67 -2.10
H12 2.15 1.46 -0.82
H13 -0.04 0.49 -0.08
H14 -0.10 2.02 0.00
H15 -0.35 -0.78 1.74
H16 -2.20 1.04 -4.54
H17 0.84 0.56 -0.33
H18 1.79 -1.03 -1.45
H19 2.11 0.17 -0.30
H20 0.20 -1.17 -0.17
H21 0.41 0.22 0.93
H22 0.14 -0.08 0.16
H23 -1.01 -0.66 1.34
H24 -0.08 0.90 0.43

## C=C(O)CO/C=C\C

Energy above the relaxed shape: 5.18 eV

Positions:
C1 -2.16 0.37 2.18
C2 -1.60 -0.23 0.94
O3 -2.36 0.26 -0.16
C4 -0.61 -1.09 1.01
O5 0.18 -0.75 -0.39
C6 0.92 0.31 -0.11
C7 1.90 0.76 -0.96
C8 2.31 0.06 -2.10
H9 -1.74 0.06 2.93
H10 -3.29 0.95 2.26
H11 -1.89 -0.21 -0.99
H12 -0.16 -1.10 2.04
H13 -1.02 -2.07 0.62
H14 0.56 1.00 0.85
H15 2.16 1.77 -0.72
H16 2.18 0.50 -3.13
H17 1.73 -0.80 -2.13
H18 3.28 0.04 -2.13

Forces:
C1 -5.54 2.25 -11.57
C2 -10.65 9.83 4.19
O3 3.65 -3.62 -2.01
C4 3.75 -5.81 -3.16
O5 -0.38 -1.41 3.03
C6 0.82 3.64 0.86
C7 -2.86 1.46 3.15
C8 -3.86 1.43 -3.13
H9 4.47 -2.87 8.87
H10 3.84 -1.88 -0.50
H11 -1.59 1.76 2.49
H12 0.43 -0.24 -1.54
H13 0.93 0.42 0.97
H14 1.01 -1.82 -2.58
H15 0.79 0.43 0.08
H16 -0.73 0.43 0.92
H17 -0.20 -2.50 -0.25
H18 6.12 -1.50 0.18

## CP(C)/C=C/C(=O)OCN

Energy above the relaxed shape: 0.25 eV

Positions:
C1 -3.21 0.57 -1.90
P2 -1.71 -0.39 -2.30
C3 -0.60 0.99 -2.81
C4 -1.08 -0.68 -0.62
C5 0.12 -0.35 -0.15
C6 0.50 -0.74 1.25
O7 -0.20 -1.41 1.97
O8 1.70 -0.33 1.54
C9 2.20 -0.71 2.85
N10 3.47 -0.22 3.13
H11 -3.66 0.88 -2.85
H12 -3.93 -0.09 -1.39
H13 -3.02 1.41 -1.31
H14 0.41 0.65 -3.01
H15 -0.93 1.42 -3.74
H16 -0.58 1.79 -2.09
H17 -1.76 -1.27 0.00
H18 0.90 0.21 -0.72
H19 2.16 -1.77 2.98
H20 1.48 -0.25 3.56
H21 4.16 -0.63 2.48
H22 3.57 0.77 3.03

Forces:
C1 -0.97 -1.63 -0.89
P2 0.54 0.04 0.08
C3 -0.22 0.13 0.06
C4 -0.55 -0.19 -0.46
C5 0.99 0.62 0.23
C6 -1.34 -0.87 -1.22
O7 -0.19 0.00 0.43
O8 1.81 0.53 -0.05
C9 -1.94 1.18 1.51
N10 1.76 -0.56 -0.97
H11 0.02 -0.05 0.19
H12 0.38 0.38 -0.27
H13 0.35 1.38 1.02
H14 0.42 -0.29 0.10
H15 -0.38 0.06 -0.49
H16 0.06 0.03 0.29
H17 0.31 0.21 0.08
H18 -0.87 -0.50 0.42
H19 -0.02 -0.57 -0.27
H20 0.50 -0.52 -0.41
H21 -0.32 0.15 0.56
H22 -0.32 0.47 0.09

## CS(=O)(=O)C(=O)/C=C\[C@@H](O)C=O

Energy above the relaxed shape: 2.47 eV

Positions:
C1 3.04 -1.63 0.38
S2 2.38 -0.11 0.96
O3 2.14 -0.20 2.81
O4 3.11 0.98 0.39
C5 0.71 -0.08 0.20
O6 0.37 -0.99 -0.51
C7 -0.06 1.11 0.57
C8 -1.38 1.21 0.37
C9 -2.28 0.20 -0.29
O10 -3.60 0.38 0.14
C11 -2.19 0.34 -1.80
O12 -3.18 0.56 -2.45
H13 3.09 -1.61 -0.70
H14 4.04 -1.68 0.82
H15 2.42 -2.45 0.74
H16 0.48 1.91 1.07
H17 -1.90 2.10 0.70
H18 -1.93 -0.82 -0.05
H19 -4.12 0.51 -0.67
H20 -1.19 0.24 -2.25

Forces:
C1 0.12 -0.26 0.34
S2 -0.82 -0.57 6.43
O3 0.82 0.22 -7.01
O4 0.31 0.50 -0.02
C5 -0.79 -0.10 0.07
O6 0.29 0.13 0.17
C7 0.20 0.04 0.02
C8 -0.01 -0.04 -0.05
C9 -0.01 0.00 -0.01
O10 0.00 0.00 -0.01
C11 -0.04 0.02 0.01
O12 0.03 -0.01 0.01
H13 -0.08 0.14 -0.05
H14 -0.05 -0.01 0.01
H15 -0.01 0.01 0.04
H16 0.00 -0.03 0.03
H17 0.02 -0.02 0.01
H18 0.00 0.00 0.02
H19 0.01 0.00 0.01
H20 0.01 -0.01 -0.01